Calculated reaction enthalpies from bond strengths (gas phase, 298.15 K, bond dissociation enthalpies in kJ/mol, from a machine-learned potential, ±2 kJ/mol):

FC(F)(F)OC=CC1CC1c1ccncc1 + chloromethane (CCl) -> Cc1ccncc1 + FC(F)(F)OC=CC1CC1Cl: ΔH 5.2 kJ/mol
  broken: C-C in FC(F)(F)OC=CC1CC1c1ccncc1 471.0, C-Cl in chloromethane (CCl) 349.7
  formed: C-C in Cc1ccncc1 432.1, C-Cl in FC(F)(F)OC=CC1CC1Cl 383.4

C#CCC=CC(C=O)CCl + water (O) -> O=CC(C=CO)CCl + propyne (C#CC): ΔH 23.6 kJ/mol
  broken: C-C in C#CCC=CC(C=O)CCl 378.5, O-H in water (O) 496.4
  formed: C-O in O=CC(C=CO)CCl 468.4, C-H in propyne (C#CC) 382.9

O=C(O)c1cccc(C(=O)NCC2CC2)c1 + hydrogen ([H][H]) -> NC(=O)c1cccc(C(=O)O)c1 + methylcyclopropane (CC1CC1): ΔH -53.3 kJ/mol
  broken: N-C in O=C(O)c1cccc(C(=O)NCC2CC2)c1 388.5, H-H in hydrogen ([H][H]) 435.4
  formed: N-H in NC(=O)c1cccc(C(=O)O)c1 465.0, C-H in methylcyclopropane (CC1CC1) 412.2

COC(=O)CC(=O)C=CCC(N)=O + ammonia (N) -> COC(=O)CC(N)=O + C=CCC(N)=O: ΔH -22.8 kJ/mol
  broken: C-C in COC(=O)CC(=O)C=CCC(N)=O 418.6, N-H in ammonia (N) 448.6
  formed: C-N in COC(=O)CC(N)=O 426.3, C-H in C=CCC(N)=O 463.7

CC(=O)OC(O)C(=O)OCN + hydrogen fluoride (F) -> CC(=O)F + NCOC(=O)C(O)O: ΔH 26.8 kJ/mol
  broken: C-O in CC(=O)OC(O)C(=O)OCN 411.2, F-H in hydrogen fluoride (F) 570.3
  formed: C-F in CC(=O)F 509.2, O-H in NCOC(=O)C(O)O 445.5